# Computed reaction energies (gas phase, 298.15 K, ±5 kJ/mol)

{"reaction": "CN1CCC(C=CS(=O)(=O)c2ncc(F)[nH]2)(NNC(F)F)C(Cl)C1 + C (methane) ⇌ C=CS(=O)(=O)c1ncc(F)[nH]1 + CN1CCC(C)(NNC(F)F)C(Cl)C1", "type": "exchange of groups with methane", "heat_of_reaction_kj_per_mol": 12.8, "gibbs_energy_of_reaction_kj_per_mol": -2.4, "log10_k": 0.4}
{"reaction": "CN1CCC(C=CS(=O)(=O)c2ncc(F)[nH]2)(NNC(F)F)C(Cl)C1 + O (water) ⇌ CN1CCC(C=CS(=O)(=O)c2ncc(F)[nH]2)(NNC(F)F)C(O)C1 + Cl (hydrogen chloride)", "type": "exchange of chlorine for hydroxyl", "heat_of_reaction_kj_per_mol": 14.1, "gibbs_energy_of_reaction_kj_per_mol": 16.8, "log10_k": -2.9}
{"reaction": "CN1CCC2(C(=O)C(C(=O)Nc3ncsn3)C(C)(C)C)CCCC12 + O[N+](=O)[O-] (nitric acid) ⇌ CN1CCC2(C(=O)C(C(=O)Nc3nsc([N+](=O)[O-])n3)C(C)(C)C)CCCC12 + O (water)", "type": "nitration of the aromatic ring with nitric acid", "heat_of_reaction_kj_per_mol": -73.1, "gibbs_energy_of_reaction_kj_per_mol": -66.9, "log10_k": 11.7}
{"reaction": "CN1CCC2(C(=O)C(C(=O)Nc3ncsn3)C(C)(C)C)CCCC12 + O (water) ⇌ CN1CCC2(C(=O)C(C(=O)O)C(C)(C)C)CCCC12 + Nc1ncsn1", "type": "hydrolysis of the C(=O)-N bond", "heat_of_reaction_kj_per_mol": 10.1, "gibbs_energy_of_reaction_kj_per_mol": 0.0, "log10_k": -0.0}
{"reaction": "CN1CCC2(NN)CCCCCCC12 + ClCl (chlorine) ⇌ CN1CCC2(NN)CC(Cl)CCCCC12 + Cl (hydrogen chloride)", "type": "chlorination of a saturated carbon", "heat_of_reaction_kj_per_mol": -129.4, "gibbs_energy_of_reaction_kj_per_mol": -128.1, "log10_k": 22.4}
{"reaction": "CN1CCC2(NN)CCCCCCC12 + ClCl (chlorine) ⇌ CN1CCC2(NN)CCCC(Cl)CCC12 + Cl (hydrogen chloride)", "type": "chlorination of a saturated carbon", "heat_of_reaction_kj_per_mol": -134.3, "gibbs_energy_of_reaction_kj_per_mol": -131.7, "log10_k": 23.1}